A relaxed molecule: calculated positions (Å); atoms in no particular order

Positions:
C1 -1.48 0.42 1.51
C2 0.55 1.28 0.26
H3 2.28 -2.05 -0.82
H4 -3.09 -0.88 1.04
H5 3.55 -1.12 -1.72
O6 2.08 0.00 -0.94
O7 0.35 -1.09 0.03
H8 -3.18 0.73 0.28
C9 -2.52 -0.09 0.56
C10 0.94 -0.06 -0.20
C11 2.50 -1.23 -1.48
O12 -1.42 0.10 2.67
C13 -0.54 1.48 1.00
H14 -0.76 2.49 1.34
H15 -2.05 -0.47 -0.35
H16 1.20 2.10 -0.02
Br17 1.59 -1.60 -3.16

Bonds of each atom but hydrogen, with their lengths:
C1: C9 1.50, O12 1.20, C13 1.51
C2: C10 1.47, C13 1.33, H16 1.08
O6: C10 1.36, C11 1.41
O7: C10 1.21
C9: C1 1.50, H4 1.09, H8 1.09, H15 1.09
C10: C2 1.47, O6 1.36, O7 1.21
C11: H3 1.08, H5 1.08, O6 1.41, Br17 1.95
O12: C1 1.20
C13: C1 1.51, C2 1.33, H14 1.09
Br17: C11 1.95

Double bonds: C1=O12, C2=C13, O7=C10

SMILES: CC(=O)/C=C\C(=O)OCBr

Atoms in the order of the SMILES: C9, C1, O12, C13, C2, C10, O7, O6, C11, Br17